Calculated electron affinities of radicals (gas phase, 298.15 K, ±0.7 kcal/mol)

radical	anion	electron affinity (kcal/mol)
CC1CCC([N]C(=O)Nc2ccccc2)CC1S(N)(=O)=O	CC1CCC([N-]C(=O)Nc2ccccc2)CC1S(N)(=O)=O	74.0
CC1CCC(NC(=O)[N]c2ccccc2)CC1S(N)(=O)=O	CC1CCC(NC(=O)[N-]c2ccccc2)CC1S(N)(=O)=O	65.8
CC1CCC(NC(=O)Nc2ccccc2)C[C]1S(N)(=O)=O	CC1CCC(NC(=O)Nc2ccccc2)C[C-]1S(N)(=O)=O	52.9
CC1CCC(NC(=O)Nc2ccccc2)CC1S([NH])(=O)=O	CC1CCC(NC(=O)Nc2ccccc2)CC1S([NH-])(=O)=O	87.2
CC1CCC([N]O)C([N+](=O)[O-])CC1	CC1CCC([N-]O)C([N+](=O)[O-])CC1	27.9
CC1CCC(N[O])C([N+](=O)[O-])CC1	CC1CCC(N[O-])C([N+](=O)[O-])CC1	28.4